Geometry (calculated, gas phase, Å, at the energy minimum)

32
C15H12BNO3
C -1.365 0.072 0.486
H -0.017 -1.053 3.393
O 4.814 1.634 -3.009
N -3.746 -3.850 1.949
C 2.145 0.765 -1.723
H 2.871 -0.023 -1.883
C 1.437 3.045 -1.874
H 4.832 3.961 -3.459
H 0.259 0.755 1.731
C -0.509 0.004 1.611
C -2.361 -0.845 0.296
C 0.221 2.714 -1.296
H 4.629 0.728 -2.764
H 0.730 -0.616 -0.869
C 0.933 0.409 -1.143
C -0.665 -0.999 2.529
C 2.431 2.081 -2.097
H -4.216 -2.815 0.249
C -2.918 -3.922 3.026
H -0.544 3.457 -1.122
H -1.279 -3.140 4.145
C -3.550 -2.865 1.104
C -0.022 1.396 -0.926
B 3.788 2.499 -2.744
C -1.905 -3.033 3.269
H -3.106 -4.744 3.702
O 3.970 3.809 -3.069
O -1.259 1.125 -0.395
H -3.008 -0.768 -0.567
H 1.630 4.070 -2.157
C -1.684 -1.971 2.365
C -2.536 -1.882 1.242

Structure: OB(O)c1ccc(Oc2ccc3ccncc3c2)cc1